Calculated conformers (gas phase, atoms numbered as in the SMILES, hydrogens last, machine-learned potential, ±0.4 kJ/mol)

C[Si](C)(C)C[P@H]c1ccc(N)cc1

conformer	shape	energy above the lowest (kJ/mol)
1	C1-Si2-C5-P6 -60°; Si2-C5-P6-C7 -77°; C5-P6-C7-C8 128°; C9-C10-N11-H28 -157°	0.00
2	C1-Si2-C5-P6 -62°; Si2-C5-P6-C7 -79°; C5-P6-C7-C8 -52°; C9-C10-N11-H28 -26°	0.11
3	C1-Si2-C5-P6 60°; Si2-C5-P6-C7 168°; C5-P6-C7-C8 -68°; C9-C10-N11-H28 -26°	0.54
4	C1-Si2-C5-P6 -77°; Si2-C5-P6-C7 49°; C5-P6-C7-C8 -106°; C9-C10-N11-H28 -157°	0.73

N#CC[C@H]1N[C@H]1CN

conformer	shape	energy above the lowest (kJ/mol)
1	C2-C3-C4-N5 -144°; N5-C6-C7-N8 164°; C6-C7-N8-H16 170°	0.00
2	C2-C3-C4-N5 -151°; N5-C6-C7-N8 -78°; C6-C7-N8-H16 -176°	1.72
3	C2-C3-C4-N5 81°; N5-C6-C7-N8 28°; C6-C7-N8-H16 -171°	2.95
4	C2-C3-C4-N5 87°; N5-C6-C7-N8 -78°; C6-C7-N8-H16 -178°	3.86
5	C2-C3-C4-N5 87°; N5-C6-C7-N8 145°; C6-C7-N8-H16 179°	6.06

C[Si](C)(C)c1nnc(NC(=O)c2ccccc2)o1

conformer	shape	energy above the lowest (kJ/mol)
1	C1-Si2-C5-N6 -7°; N7-C8-N9-C10 -165°; C8-N9-C10-O11 -1°; N9-C10-C12-C13 -160°	0.00
2	C1-Si2-C5-N6 -178°; N7-C8-N9-C10 161°; C8-N9-C10-O11 2°; N9-C10-C12-C13 161°	2.35
3	C1-Si2-C5-N6 -4°; N7-C8-N9-C10 -151°; C8-N9-C10-O11 -160°; N9-C10-C12-C13 38°	4.28
4	C1-Si2-C5-N6 130°; N7-C8-N9-C10 0°; C8-N9-C10-O11 -147°; N9-C10-C12-C13 33°	10.55
5	C1-Si2-C5-N6 -107°; N7-C8-N9-C10 16°; C8-N9-C10-O11 1°; N9-C10-C12-C13 -157°	12.85

F[C@H]1CCN(C2CC2)C1

conformer	shape	energy above the lowest (kJ/mol)
1	C4-N5-C6-C7 -154°	0.00
2	C4-N5-C6-C7 155°	0.31
3	C4-N5-C6-C7 155°	9.78
4	C4-N5-C6-C7 149°	13.94
5	C4-N5-C6-C7 -75°	15.67

C[C@H](O)[C@@H](O)[C@H]1CO1

conformer	shape	energy above the lowest (kJ/mol)
1	C1-C2-O3-H13 -178°; C1-C2-C4-O5 70°; C2-C4-O5-H15 32°; C2-C4-C6-C7 -132°; hydrogen bond O3-H···O8 2.07 Å; hydrogen bond O5-H···O3 2.11 Å	0.00
2	C1-C2-O3-H13 -166°; C1-C2-C4-O5 171°; C2-C4-O5-H15 82°; C2-C4-C6-C7 -152°; hydrogen bond O3-H···O5 2.18 Å; hydrogen bond O5-H···O8 2.17 Å	2.05
3	C1-C2-O3-H13 -169°; C1-C2-C4-O5 175°; C2-C4-O5-H15 -179°; C2-C4-C6-C7 107°; hydrogen bond O3-H···O5 2.19 Å	3.87
4	C1-C2-O3-H13 -72°; C1-C2-C4-O5 67°; C2-C4-O5-H15 170°; C2-C4-C6-C7 109°	5.68
5	C1-C2-O3-H13 165°; C1-C2-C4-O5 -69°; C2-C4-O5-H15 89°; C2-C4-C6-C7 -161°; hydrogen bond O5-H···O8 2.12 Å	9.36

C[C@H](O)[C@@H](O)[C@@H]1CO1

conformer	shape	energy above the lowest (kJ/mol)
1	C1-C2-O3-H13 -170°; C1-C2-C4-O5 176°; C2-C4-O5-H15 166°; C2-C4-C6-C7 -84°; hydrogen bond O3-H···O5 2.21 Å; hydrogen bond O5-H···O8 2.18 Å	0.00
2	C1-C2-O3-H13 172°; C1-C2-C4-O5 68°; C2-C4-O5-H15 37°; C2-C4-C6-C7 44°; hydrogen bond O3-H···O8 2.05 Å; hydrogen bond O5-H···O3 2.15 Å	0.92
3	C1-C2-O3-H13 -72°; C1-C2-C4-O5 68°; C2-C4-O5-H15 161°; C2-C4-C6-C7 -86°; hydrogen bond O5-H···O8 2.16 Å	1.23
4	C1-C2-O3-H13 -43°; C1-C2-C4-O5 175°; C2-C4-O5-H15 -37°; C2-C4-C6-C7 151°; hydrogen bond O5-H···O3 2.14 Å	7.19
5	C1-C2-O3-H13 63°; C1-C2-C4-O5 176°; C2-C4-O5-H15 -42°; C2-C4-C6-C7 152°; hydrogen bond O5-H···O3 2.13 Å	7.34